## Computed reaction energies (gas phase, 298.15 K, machine-learned potential, ±0.03 eV)

reaction: type, reaction enthalpy (eV), ΔG (eV)
OCC1CC(S)C(Cl)O1 + Cl → OCC1CC(S)CO1 + ClCl: reverse of the chlorination of a saturated carbon, 1.498, 1.449
O=CC1CC(S)CO1 + [H][H] → OCC1CC(S)CO1: reverse of the loss of hydrogen from the alcohol, -0.886, -0.510
C=C1CC(S)CO1 + O → OCC1CC(S)CO1: reverse of the loss of water, -0.218, 0.264
OCC1OCC(S)C1Cl + Cl → OCC1CC(S)CO1 + ClCl: reverse of the chlorination of a saturated carbon, 1.258, 1.220
CC1CC(S)CO1 + CO → OCC1CC(S)CO1 + C: reverse of the exchange of groups with methane, -0.308, -0.210
O=C1C(Cl)C([N+](=O)[O-])CN1S + Cl → O=C1CC([N+](=O)[O-])CN1S + ClCl: reverse of the chlorination of a saturated carbon, 1.073, 1.041
O=C1CC([N+](=O)[O-])C(Cl)N1S + Cl → O=C1CC([N+](=O)[O-])CN1S + ClCl: reverse of the chlorination of a saturated carbon, 1.354, 1.315
NC1CC(=O)N(S)C1 + 2 O → O=C1CC([N+](=O)[O-])CN1S + 3 [H][H]: reverse of the reduction of the nitro group with hydrogen, 4.603, 4.454
C=CC1(CCBr)CC1Cl → C=CC1(C=C)CC1Cl + Br: reverse of the addition of hydrogen bromide to the C=C bond, 0.792, 0.305
C=CC(C)(C=C)CCl → C=CC1(C=C)CC1Cl + [H][H]: reverse of the opening of the three-membered ring with hydrogen, 1.603, 1.228
C=CC1(C(C)Cl)CC1Cl → C=CC1(C=C)CC1Cl + Cl: reverse of the addition of hydrogen chloride to the C=C bond, 0.794, 0.311
C=CC1(C(Br)CBr)CC1Cl → C=CC1(C=C)CC1Cl + BrBr: reverse of the addition of bromine to the C=C bond, 1.301, 0.788
C=CC(C=C)CCCl → C=CC1(C=C)CC1Cl + [H][H]: reverse of the opening of the three-membered ring with hydrogen, 1.585, 1.245
C=C + C=CC1(C)CC1Cl → C=CC1(C=C)CC1Cl + C: reverse of the exchange of groups with methane, -0.164, -0.132
C=CC1(C=C)C(Cl)C1Cl + Cl → C=CC1(C=C)CC1Cl + ClCl: reverse of the chlorination of a saturated carbon, 1.146, 1.105
C=CC1(C=C)C=C1 + Cl → C=CC1(C=C)CC1Cl: reverse of the loss of hydrogen chloride, -1.573, -1.095
CC(C)CC(=O)C(Br)CCC(=O)O → CC(C)CC(=O)C=CCC(=O)O + Br: reverse of the addition of hydrogen bromide to the C=C bond, 0.724, 0.280
CC(C)CC(O)(O)C=CCC(=O)O → CC(C)CC(=O)C=CCC(=O)O + O: reverse of the hydration of the carbonyl group, 0.066, -0.391
CC(C)CC(C=CCC(=O)O)=NO + O → CC(C)CC(=O)C=CCC(=O)O + NO: reverse of the oxime formation, 0.505, 0.468
CC(C)CC(O)C=CCC(=O)O → CC(C)CC(=O)C=CCC(=O)O + [H][H]: reverse of the hydrogenation of the C=O bond, 0.533, 0.211
COC(O)(C=CCC(=O)O)CC(C)C → CC(C)CC(=O)C=CCC(=O)O + CO: reverse of the addition of methanol to the carbonyl group, 0.235, -0.271
CNC(=O)CC=CC(=O)CC(C)C + O → CC(C)CC(=O)C=CCC(=O)O + CN: reverse of the condensation of the acid with methylamine, 0.371, 0.365
CC(C)CC=O + CC=CCC(=O)O → CC(C)CC(=O)C=CCC(=O)O + C: reverse of the exchange of groups with methane, -0.435, -0.258
CC=CC(=O)CC(C)C + O=C=O → CC(C)CC(=O)C=CCC(=O)O: reverse of the loss of carbon dioxide, 0.359, 0.880
COC(=O)N1CCC(Cl)CC1=O + Cl → COC(=O)N1CCCCC1=O + ClCl: reverse of the chlorination of a saturated carbon, 1.318, 1.280
CO + O=C(O)N1CCCCC1=O → COC(=O)N1CCCCC1=O + O: reverse of the hydrolysis of the C(=O)-O bond, 0.158, 0.171
O=C1CCCCN1C(=O)OCCl + Cl → COC(=O)N1CCCCC1=O + ClCl: reverse of the chlorination of a saturated carbon, 1.234, 1.191
CC=C=O + CCO → O=C=CCCO + C: reverse of the exchange of groups with methane, -0.169, -0.073
C=C=O + CCCO → O=C=CCCO + C: reverse of the exchange of groups with methane, -0.101, -0.045
C=CC=C=O + O → O=C=CCCO: reverse of the loss of water, -0.253, 0.218
O=C=CC(Cl)CO + Cl → O=C=CCCO + ClCl: reverse of the chlorination of a saturated carbon, 1.327, 1.299
O=C=CCC(O)Cl + Cl → O=C=CCCO + ClCl: reverse of the chlorination of a saturated carbon, 1.463, 1.445
O=C=CCC=O + [H][H] → O=C=CCCO: reverse of the loss of hydrogen from the alcohol, -0.808, -0.421